Computed reaction enthalpies from bond strengths (isolated molecules, 298.15 K, bond dissociation enthalpies in kJ/mol, ±2 kJ/mol)

N#CCCSC(=O)CC=O + Br (hydrogen bromide) → O=CCC(=O)SCBr + CC#N (acetonitrile): ΔH 25 kJ/mol
  broken: C-C in N#CCCSC(=O)CC=O 321, Br-H in Br (hydrogen bromide) 365
  formed: C-Br in O=CCC(=O)SCBr 258, C-H in CC#N (acetonitrile) 403